Computed conformers (gas phase, atoms numbered as in the SMILES, hydrogens last, ±0.4 kJ/mol):

**C=C/C=C\[C@H](C=O)CO**

conformer,shape,relative energy (kJ/mol)
1,C1-C2-C3-C4 -180°; C3-C4-C5-C6 -111°; C4-C5-C6-O7 -120°; C4-C5-C8-O9 -179°; C5-C8-O9-H19 -69°; hydrogen bond O9-H···O7 2.19 Å,0.0
2,C1-C2-C3-C4 180°; C3-C4-C5-C6 53°; C4-C5-C6-O7 -135°; C4-C5-C8-O9 -170°; C5-C8-O9-H19 -66°; hydrogen bond O9-H···O7 2.15 Å,2.3
3,C1-C2-C3-C4 179°; C3-C4-C5-C6 -129°; C4-C5-C6-O7 -118°; C4-C5-C8-O9 -66°; C5-C8-O9-H19 58°,7.5
4,C1-C2-C3-C4 -176°; C3-C4-C5-C6 41°; C4-C5-C6-O7 -135°; C4-C5-C8-O9 69°; C5-C8-O9-H19 73°; hydrogen bond O9-H···O7 2.24 Å,8.6
5,C1-C2-C3-C4 -179°; C3-C4-C5-C6 -77°; C4-C5-C6-O7 122°; C4-C5-C8-O9 61°; C5-C8-O9-H19 -179°,12.3

**Nc1nnnc(CCBr)c1N**

conformer,shape,relative energy (kJ/mol)
1,H12-N1-C2-N3 -10°; N5-C6-C7-C8 -76°; C6-C7-C8-Br9 -68°; C6-C10-N11-H18 -26°,0.0
2,H12-N1-C2-N3 -13°; N5-C6-C7-C8 77°; C6-C7-C8-Br9 68°; C6-C10-N11-H18 -135°,4.5
3,H12-N1-C2-N3 -11°; N5-C6-C7-C8 1°; C6-C7-C8-Br9 -179°; C6-C10-N11-H18 -147°,5.9
4,H12-N1-C2-N3 141°; N5-C6-C7-C8 -98°; C6-C7-C8-Br9 -176°; C6-C10-N11-H18 145°,7.2

**C#C[C@]1(N(C)C)N[C@H](OC)C[C@H](F)O1**

conformer,shape,relative energy (kJ/mol)
1,C2-C3-N4-C5 51°; N7-C8-O9-C10 172°; C2 on C3 axial; N4 on C3 equatorial; O9 on C8 axial; F13 on C12 axial,0.0
2,C2-C3-N4-C5 -59°; N7-C8-O9-C10 -61°,0.5
3,C2-C3-N4-C5 64°; N7-C8-O9-C10 62°,9.4
4,C2-C3-N4-C5 176°; N7-C8-O9-C10 174°; C2 on C3 axial; N4 on C3 equatorial; O9 on C8 axial; F13 on C12 axial,13.1

**C#CC[C@](N)(O)N(C)C**

conformer,shape,relative energy (kJ/mol)
1,C2-C3-C4-N5 46°; C3-C4-N5-H13 73°; C3-C4-O6-H15 156°; C3-C4-N7-C8 175°,0.0
2,C2-C3-C4-N5 179°; C3-C4-N5-H13 -55°; C3-C4-O6-H15 -68°; C3-C4-N7-C8 -50°,0.8
3,C2-C3-C4-N5 66°; C3-C4-N5-H13 -54°; C3-C4-O6-H15 51°; C3-C4-N7-C8 70°,1.8
4,C2-C3-C4-N5 63°; C3-C4-N5-H13 -166°; C3-C4-O6-H15 -74°; C3-C4-N7-C8 -51°,4.4
5,C2-C3-C4-N5 -58°; C3-C4-N5-H13 -59°; C3-C4-O6-H15 -167°; C3-C4-N7-C8 52°,6.8

**C[C@H]1CCCO1**

conformer,shape,relative energy (kJ/mol)
1,differs in other angles,0.0
2,differs in other angles,1.1

**C=C[C@H](C#N)S/C=C/c1cccs1**

conformer,shape,relative energy (kJ/mol)
1,C1-C2-C3-C4 7°; C2-C3-S6-C7 67°; C3-S6-C7-C8 -132°; C7-C8-C9-C10 11°,0.0
2,C1-C2-C3-C4 7°; C2-C3-S6-C7 -174°; C3-S6-C7-C8 132°; C7-C8-C9-C10 175°,0.3
3,C1-C2-C3-C4 5°; C2-C3-S6-C7 63°; C3-S6-C7-C8 -177°; C7-C8-C9-C10 178°,0.9
4,C1-C2-C3-C4 8°; C2-C3-S6-C7 -176°; C3-S6-C7-C8 135°; C7-C8-C9-C10 -9°,3.8
5,C1-C2-C3-C4 -126°; C2-C3-S6-C7 61°; C3-S6-C7-C8 103°; C7-C8-C9-C10 178°,5.7